**Tautomers (calculated, gas phase, 298.15 K, from a machine-learned potential, ±1.9 kJ/mol)**

tautomer A                 tautomer B                 ΔH (A to B) (kJ/mol)  ΔG (A to B) (kJ/mol)  B at equilibrium (%)
C=C(O)Oc1cc(Cc2ccccc2)on1  CC(=O)Oc1cc(Cc2ccccc2)on1  -94                   -98                   >99
C=C(O)Cc1cccnc1            CC(=O)Cc1cccnc1            -47                   -49                   >99
CC(O)=Cc1cccnc1            CC(=O)Cc1cccnc1            -31                   -34                   >99
OCC1C=C(O)N(O)C1           O=C1CC(CO)CN1O             -87                   -89                   >99